Computed positions (Å), relaxed positions (Å), forces (eV/Å, ±0.009) and work on the way back, half of force times distance (eV), distorted molecules. Atoms in the order of the SMILES, hydrogens last

# CC(C)(C)C/C=C/c1ccccc1

atom x y z x0 y0 z0 Fx Fy Fz work
C1 -2.380 -0.787 0.937 -2.380 -0.787 0.937 0.008 -0.013 -0.022 0.000
C2 -1.385 -0.625 2.082 -1.385 -0.625 2.082 -0.032 -0.043 0.072 0.000
C3 -1.443 0.805 2.614 -1.443 0.805 2.614 -0.670 -2.273 2.515 0.000
C4 -1.749 -1.590 3.207 -1.749 -1.590 3.207 -0.006 -0.028 -0.026 0.000
C5 0.039 -0.967 1.601 0.039 -0.967 1.601 -0.014 0.016 0.002 0.000
C6 0.546 -0.112 0.484 0.546 -0.112 0.484 -0.007 -0.011 0.023 0.000
C7 0.848 -0.576 -0.733 0.848 -0.576 -0.733 0.025 0.044 -0.026 0.000
C8 1.344 0.227 -1.860 1.344 0.227 -1.860 0.001 -0.017 0.010 0.000
C9 1.164 1.613 -1.930 1.164 1.613 -1.930 -0.001 0.004 -0.006 0.000
C10 1.666 2.341 -2.999 1.666 2.341 -2.999 0.026 -0.009 -0.028 0.000
C11 2.353 1.699 -4.027 2.353 1.699 -4.027 -0.028 -0.013 0.037 0.000
C12 2.524 0.321 -3.978 2.524 0.321 -3.978 0.014 0.029 -0.026 0.000
C13 2.019 -0.406 -2.907 2.019 -0.406 -2.907 -0.018 0.003 0.016 0.000
H14 -2.151 -0.109 0.114 -2.151 -0.109 0.114 -0.004 -0.005 0.005 0.000
H15 -2.359 -1.806 0.546 -2.359 -1.806 0.546 0.002 0.017 0.002 0.000
H16 -3.394 -0.578 1.280 -3.394 -0.578 1.280 -0.006 0.001 0.005 0.000
H17 -1.252 1.475 1.892 -1.236 1.533 1.829 0.715 2.442 -2.672 0.161
H18 -2.436 1.022 3.011 -2.436 1.022 3.011 0.012 -0.062 0.053 0.000
H19 -0.718 0.953 3.417 -0.718 0.953 3.417 -0.027 -0.050 0.040 0.000
H20 -1.055 -1.495 4.043 -1.055 -1.495 4.043 0.007 0.004 0.006 0.000
H21 -1.718 -2.624 2.858 -1.718 -2.624 2.858 -0.004 0.001 0.009 0.000
H22 -2.755 -1.388 3.578 -2.755 -1.388 3.578 0.012 -0.003 -0.003 0.000
H23 0.059 -2.014 1.288 0.059 -2.014 1.288 0.000 -0.004 -0.007 0.000
H24 0.711 -0.875 2.460 0.711 -0.875 2.460 0.010 -0.004 0.013 0.000
H25 0.682 0.944 0.695 0.682 0.944 0.695 -0.009 -0.005 -0.003 0.000
H26 0.753 -1.641 -0.921 0.753 -1.641 -0.921 -0.004 -0.013 0.001 0.000
H27 0.612 2.122 -1.152 0.612 2.122 -1.152 -0.001 0.006 0.010 0.000
H28 1.514 3.411 -3.037 1.514 3.411 -3.037 0.000 -0.002 0.001 0.000
H29 2.740 2.268 -4.860 2.740 2.268 -4.860 0.005 0.008 -0.012 0.000
H30 3.049 -0.188 -4.775 3.049 -0.188 -4.775 -0.005 -0.003 0.009 0.000
H31 2.156 -1.479 -2.872 2.156 -1.479 -2.872 0.001 -0.014 0.000 0.000

Sum of the work: 0.161 eV. Energy above the relaxed shape: 0.147 eV

# C[S@](=O)[C@@H]1C(=O)NC(=O)[C@@H]1F

atom x y z x0 y0 z0 Fx Fy Fz work
C1 0.761 0.806 -2.285 0.792 0.867 -2.356 2.502 -0.150 -2.672 0.129
S2 1.543 0.451 -0.742 1.548 0.413 -0.796 -0.645 -1.426 0.030 0.025
O3 2.371 -0.760 -0.941 2.388 -0.775 -1.055 0.415 0.287 -0.040 0.004
C4 0.005 -0.306 -0.001 0.028 -0.280 -0.051 0.191 2.416 -3.748 0.127
C5 -1.088 0.791 0.323 -1.068 0.714 0.311 2.024 -1.787 -0.809 0.094
O6 -1.452 1.737 -0.330 -1.461 1.653 -0.330 -0.108 -0.645 0.923 0.028
N7 -1.509 0.275 1.510 -1.585 0.305 1.527 -6.818 5.150 2.332 0.356
C8 -0.900 -0.729 2.083 -0.922 -0.765 2.107 1.307 -5.198 3.907 0.126
O9 -1.208 -1.350 3.151 -1.247 -1.345 3.104 0.770 2.493 -3.683 0.078
C10 0.358 -1.019 1.193 0.332 -0.999 1.257 -0.622 -2.181 2.821 0.077
F11 1.360 -0.396 1.925 1.359 -0.361 1.926 0.200 -0.118 -0.454 -0.002
H12 1.587 1.294 -2.955 1.586 1.302 -2.958 -1.478 -0.807 1.249 -0.004
H13 0.395 -0.080 -2.850 0.414 -0.036 -2.832 0.317 0.335 0.771 0.017
H14 -0.006 1.494 -2.130 0.000 1.590 -2.174 -1.269 1.205 0.239 0.049
H15 -0.428 -0.966 -0.786 -0.370 -0.987 -0.783 0.425 0.345 0.484 0.009
H16 -2.406 0.761 2.028 -2.383 0.751 1.951 3.021 -1.686 -1.584 0.104
H17 0.585 -2.133 1.073 0.588 -2.048 1.152 -0.232 1.764 0.237 0.084

Sum of the work: 1.300 eV. Energy above the relaxed shape: 1.349 eV

# O=C1OC[C@H](Cl)[C@@H]1c1ccc(Cl)cc1

atom x y z x0 y0 z0 Fx Fy Fz work
O1 1.300 -1.534 -2.049 1.300 -1.534 -2.049 -0.004 0.012 0.085 0.000
C2 1.206 -1.672 -0.868 1.206 -1.672 -0.868 0.035 -0.017 -0.144 0.000
O3 1.412 -2.864 -0.253 1.412 -2.864 -0.253 0.057 -0.006 0.104 0.000
C4 1.240 -2.735 1.162 1.240 -2.735 1.162 -1.029 -0.173 -0.298 0.000
C5 0.404 -1.480 1.355 0.404 -1.480 1.355 -0.470 -0.213 -0.378 0.000
Cl6 -1.850 -1.978 1.151 -1.330 -1.864 1.198 3.267 0.692 0.258 0.895
C7 0.896 -0.619 0.190 0.896 -0.619 0.190 -1.005 -0.338 -0.104 0.000
C8 0.036 0.536 -0.229 0.036 0.536 -0.229 -0.023 0.134 0.004 0.000
C9 -0.912 0.427 -1.242 -0.912 0.427 -1.242 0.000 -0.072 -0.031 0.000
C10 -1.736 1.500 -1.557 -1.736 1.500 -1.557 0.021 0.004 0.012 0.000
C11 -1.608 2.688 -0.851 -1.608 2.688 -0.851 -0.011 0.002 -0.005 0.000
Cl12 -2.638 4.024 -1.235 -2.638 4.024 -1.235 0.011 -0.007 -0.002 0.000
C13 -0.664 2.823 0.157 -0.664 2.823 0.157 0.005 0.041 0.017 0.000
C14 0.156 1.743 0.457 0.156 1.743 0.457 0.026 -0.026 0.009 0.000
H15 0.758 -3.634 1.529 0.758 -3.634 1.529 0.049 -0.032 0.013 0.000
H16 2.219 -2.615 1.630 2.219 -2.615 1.630 -0.043 0.135 0.110 0.000
H17 0.538 -1.018 2.327 0.538 -1.018 2.327 -0.866 -0.091 0.124 0.000
H18 1.877 -0.235 0.497 1.877 -0.235 0.497 0.005 -0.032 0.209 0.000
H19 -1.008 -0.494 -1.799 -1.008 -0.494 -1.799 -0.015 0.009 0.022 0.000
H20 -2.470 1.420 -2.344 -2.470 1.420 -2.344 -0.003 -0.013 0.002 0.000
H21 -0.573 3.757 0.691 -0.573 3.757 0.691 0.002 -0.021 -0.009 0.000
H22 0.898 1.846 1.239 0.898 1.846 1.239 -0.007 0.011 0.003 0.000

Sum of the work: 0.895 eV. Energy above the relaxed shape: 1.374 eV